# Conformers, computed (gas phase, atoms numbered as in the SMILES, hydrogens last, ±0.1 kcal/mol)

## CN[C@@H]1C[C@@H](P(C)C)C[C@H](CN)Cc2nnsc21

conformer: shape | ΔE (kcal/mol)
- 1: C1-N2-C3-C4 -162°; C4-C5-P6-C7 -164°; C9-C10-C11-N12 176°; C10-C11-N12-H38 71° | 0.00
- 2: C1-N2-C3-C4 -163°; C4-C5-P6-C7 -50°; C9-C10-C11-N12 162°; C10-C11-N12-H38 -82° | 2.03
- 3: C1-N2-C3-C4 -162°; C4-C5-P6-C7 80°; C9-C10-C11-N12 163°; C10-C11-N12-H38 -81° | 2.25
- 4: C1-N2-C3-C4 -161°; C4-C5-P6-C7 79°; C9-C10-C11-N12 69°; C10-C11-N12-H38 -61° | 3.11
- 5: C1-N2-C3-C4 -69°; C4-C5-P6-C7 -67°; C9-C10-C11-N12 -180°; C10-C11-N12-H38 70° | 3.50

## CN[C@@H]1C[C@H](P(C)C)C[C@@H](CN)Cc2nnsc21

- 1: C1-N2-C3-C4 -69°; C4-C5-P6-C7 70°; C9-C10-C11-N12 -69°; C10-C11-N12-H38 -59° | 0.00
- 2: C1-N2-C3-C4 67°; C4-C5-P6-C7 169°; C9-C10-C11-N12 59°; C10-C11-N12-H38 79° | 0.62
- 3: C1-N2-C3-C4 -169°; C4-C5-P6-C7 -50°; C9-C10-C11-N12 -68°; C10-C11-N12-H38 164° | 0.70
- 4: C1-N2-C3-C4 -170°; C4-C5-P6-C7 -45°; C9-C10-C11-N12 74°; C10-C11-N12-H38 90° | 1.22
- 5: C1-N2-C3-C4 -74°; C4-C5-P6-C7 175°; C9-C10-C11-N12 -171°; C10-C11-N12-H38 -79°; hydrogen bond N12-H···N15 2.29 Å | 1.75